**Geometry (calculated, gas phase, Å, at the energy minimum)**

CC(=O)c1nnn(C(=O)c2cccnn2)c1C(=O)Oc1c[nH]cn1, C13H9N7O4:

33
CC(=O)c1nnn(C(=O)c2cccnn2)c1C(=O)Oc1c[nH]cn1
N 1.49 -1.64 -2.17
C -2.22 -1.84 -2.64
C -2.29 -0.47 -2.84
N -0.76 0.34 3.74
H 0.33 2.14 5.41
C 2.09 0.55 -2.23
O -1.48 -2.78 1.38
C -1.31 -1.67 0.96
C 2.00 -1.35 -3.35
H -1.78 -3.31 -1.10
C 0.48 2.84 4.60
H 2.78 0.40 -4.23
O 1.04 1.76 0.01
C 0.78 0.67 0.42
O 2.00 2.37 2.80
N -0.82 -0.65 1.85
C -1.88 -2.27 -1.37
N -1.74 0.03 -0.68
N -2.06 0.45 -1.90
H -2.55 -0.06 -3.81
H -2.41 -2.53 -3.44
H 2.11 -2.04 -4.17
C 0.10 1.00 2.90
N 2.37 -0.05 -3.44
H 2.28 1.58 -2.02
N -1.30 -0.65 3.12
C -1.65 -1.27 -0.43
O 1.09 -0.50 -0.20
H -0.48 3.30 4.39
C 0.96 2.11 3.38
H 1.21 3.60 4.87
C 1.55 -0.47 -1.49
C 0.06 0.38 1.68

Rotational constants (GHz): 0.392, 0.208, 0.161

CNc1ccc([C@@H](CO)S(=O)(=O)N(CO)[C@@H]2CCSN2)cc1, C13H21N3O4S2:

43
CNc1ccc([C@@H](CO)S(=O)(=O)N(CO)[C@@H]2CCSN2)cc1
N -1.24 3.07 2.93
H -0.45 -3.49 -0.81
H -2.38 -2.59 0.25
C 0.57 -2.05 0.50
C 0.42 0.86 -2.05
H -2.85 2.24 0.94
C 2.50 -1.93 -1.04
H 1.43 -2.37 1.09
O -1.13 -1.20 -1.61
C -0.86 2.55 1.71
O 2.49 -3.27 -1.46
C -1.79 2.16 0.75
H 1.98 1.79 0.02
H 0.16 -4.16 0.69
H -2.66 3.22 4.43
H 1.24 2.73 2.15
C 0.51 2.43 1.41
H -0.30 1.09 -2.84
C -0.01 1.50 -0.76
C -0.33 -3.30 0.25
H -2.10 1.34 -1.20
C 1.81 1.26 -2.55
O 0.80 -1.49 -3.14
H -0.54 3.00 3.64
H 2.06 -3.28 -2.33
S -1.26 -1.91 2.27
N 1.18 -1.42 -0.68
H 2.58 0.84 -1.89
H 3.11 -1.89 -0.15
C -1.67 -3.06 0.93
C 0.92 1.90 0.20
H -0.66 -0.42 0.70
C -1.36 1.66 -0.48
H -2.91 1.83 3.37
C -2.60 2.87 3.41
H -2.11 -3.96 1.35
N -0.14 -1.05 1.31
H -3.30 3.46 2.81
S 0.24 -0.93 -1.94
H 1.88 2.34 -2.47
H 1.81 -0.01 -4.01
O 2.04 0.92 -3.89
H 2.92 -1.28 -1.80

Rotational constants (GHz): 0.339, 0.216, 0.156

C[Si](C)(C)c1ncnn1C(F)F, C6H11F2N3Si:

23
C[Si](C)(C)c1ncnn1C(F)F
N -1.85 0.04 -0.59
H -2.52 -2.64 -2.02
H 2.95 -1.40 0.89
C 1.81 1.10 -0.93
C -2.27 1.30 -0.08
H 0.14 0.13 2.60
C 0.70 0.77 1.92
H -3.21 1.57 -0.56
Si 0.99 -0.06 0.28
H 1.95 0.62 -1.89
N -2.77 -0.72 -1.24
H 0.17 1.71 1.82
H 1.22 2.01 -1.08
H 1.67 0.98 2.39
F -2.43 1.25 1.25
F -1.32 2.23 -0.32
H 2.79 1.40 -0.55
C -2.08 -1.81 -1.50
C 1.97 -1.62 0.48
N -0.80 -1.80 -1.06
C -0.66 -0.61 -0.47
H 1.46 -2.32 1.14
H 2.10 -2.11 -0.49

Rotational constants (GHz): 1.031, 0.756, 0.552

COP(=O)(OC)Oc1ccc(NC(C)=O)cc1, C10H14NO5P:

31
COP(=O)(OC)Oc1ccc(NC(C)=O)cc1
C 0.71 0.37 -1.59
C -4.28 -2.56 1.26
C -0.37 1.26 0.79
H -0.60 -1.33 -1.38
C -0.26 -0.40 -0.96
C 1.14 1.58 -1.05
O -3.05 -2.42 1.98
H 4.19 3.17 -3.01
H -4.59 -1.60 0.86
O -0.61 -2.31 2.26
O -1.79 -0.63 0.92
H 0.18 -4.12 1.61
H 1.12 0.02 -2.53
C 3.67 3.99 -2.52
H -4.16 -3.28 0.46
H 4.38 4.64 -2.03
H 2.47 1.82 -2.59
H -0.80 1.59 1.73
O -1.57 -3.03 -0.01
H 3.14 4.57 -3.28
N 2.13 2.28 -1.76
H 0.83 -3.44 3.13
C 2.66 3.52 -1.50
H -0.78 -4.20 3.11
P -1.73 -2.19 1.17
C -0.79 0.06 0.24
C 0.60 2.03 0.15
C -0.07 -3.61 2.54
H -5.02 -2.91 1.98
O 2.35 4.20 -0.54
H 0.93 2.96 0.57

Rotational constants (GHz): 1.233, 0.163, 0.162